**Enthalpies of homolysis, computed (isolated molecules, 298.15 K, some bonds left out, machine-learned potential, ±2 kJ/mol)**

**CC(=O)OC(CF)CCl**

bond,radicals formed,enthalpy of homolysis (kJ/mol)
C-F,[CH2]C(CCl)OC(C)=O + [F],470.9
C-O,C[C]=O + [O]C(CF)CCl,422.8
C-H,CC(=O)OC([CH]F)CCl + [H],420.4
C-H,CC(=O)O[C](CF)CCl + [H],412.7
C-H,[CH2]C(=O)OC(CF)CCl + [H],412.6
C-H,CC(=O)OC([CH]Cl)CF + [H],411.5
C-C,[CH3] + O=[C]OC(CF)CCl,399.3
C-C,CC(=O)O[CH]CCl + [CH2]F,369.9
C-O,CC([O])=O + FC[CH]CCl,366.9
C-C,CC(=O)O[CH]CF + [CH2]Cl,362.2
C-Cl,[CH2]C(CF)OC(C)=O + [Cl],355.2

**CS(=O)(=O)c1ccnc(-c2ccccc2)c1**

bond,radicals formed,enthalpy of homolysis (kJ/mol)
C-H,CS(=O)(=O)c1[c]cnc(-c2ccccc2)c1 + [H],482.5
C-C,CS(=O)(=O)c1c[c]ncc1 + [c]1ccccc1,481.9
C-H,CS(=O)(=O)c1[c]c(-c2ccccc2)ncc1 + [H],473.6
C-H,CS(=O)(=O)c1ccnc(-c2cc[c]cc2)c1 + [H],472.7
C-H,CS(=O)(=O)c1ccnc(-c2c[c]ccc2)c1 + [H],471.6
C-H,CS(=O)(=O)c1ccnc(-c2[c]cccc2)c1 + [H],467.3
C-H,CS(=O)(=O)c1c[c]nc(-c2ccccc2)c1 + [H],449.4
C-H,[CH2]S(=O)(=O)c1ccnc(-c2ccccc2)c1 + [H],437.2
C-S,C[S](=O)=O + [c]1ccnc(-c2ccccc2)c1,337.3
C-S,[CH3] + O=[S](=O)c1ccnc(-c2ccccc2)c1,301.8

**Nc1cccc(Cl)c1**

bond,radicals formed,enthalpy of homolysis (kJ/mol)
C-H,Nc1cc[c]c(Cl)c1 + [H],483.2
C-H,Nc1[c]c(Cl)ccc1 + [H],481.3
C-H,Nc1[c]ccc(Cl)c1 + [H],476.6
C-H,Nc1c[c]cc(Cl)c1 + [H],471.5
C-N,[NH2] + Clc1c[c]ccc1,437.3
C-Cl,Nc1c[c]ccc1 + [Cl],405.9
N-H,[NH]c1cccc(Cl)c1 + [H],384.2

**CC(C)c1cc2cccc(S)c2[nH]1**

bond,radicals formed,enthalpy of homolysis (kJ/mol)
C-H,CC(C)c1[c]c2cccc(S)c2[nH]1 + [H],499.1
C-H,CC(C)c1cc2cc[c]c(S)c2[nH]1 + [H],476.4
C-H,CC(C)c1cc2[c]ccc(S)c2[nH]1 + [H],473.1
C-H,CC(C)c1cc2c[c]cc(S)c2[nH]1 + [H],472.0
C-C,C[CH]C + Sc1cccc2c[c][nH]c12,456.6
C-H,[CH2]C(C)c1cc2cccc(S)c2[nH]1 + [H],425.1
N-H,CC(C)C1=Cc2cccc(S)c2[N]1 + [H],384.7
C-S,CC(C)c1cc2ccc[c]c2[nH]1 + [SH],377.5
C-H,C[C](C)c1cc2cccc(S)c2[nH]1 + [H],348.3
S-H,CC(C)c1cc2cccc([S])c2[nH]1 + [H],317.7
C-C,[CH3] + C[CH]c1cc2cccc(S)c2[nH]1,310.6

**Clc1ccc(-c2ccco2)cc1**

bond,radicals formed,enthalpy of homolysis (kJ/mol)
C-C,Clc1cc[c]cc1 + [c]1ccco1,536.7
C-H,Clc1ccc(-c2c[c]co2)cc1 + [H],502.4
C-H,Clc1ccc(-c2cc[c]o2)cc1 + [H],502.3
C-H,Clc1ccc(-c2[c]cco2)cc1 + [H],500.7
C-H,Clc1[c]cc(-c2ccco2)cc1 + [H],479.1
C-H,Clc1c[c]c(-c2ccco2)cc1 + [H],472.8
C-Cl,[Cl] + [c]1ccc(-c2ccco2)cc1,407.0

**C1CCc2onnc2C1**

bond,radicals formed,enthalpy of homolysis (kJ/mol)
C-H,[CH]1CCc2nnoc2C1 + [H],416.1
C-H,[CH]1CCc2onnc2C1 + [H],415.6
C-H,[CH]1CCCc2onnc21 + [H],376.9
C-H,[CH]1CCCc2nnoc21 + [H],365.4

**CCOC(=O)C(N)C=O**

bond,radicals formed,enthalpy of homolysis (kJ/mol)
N-H,CCOC(=O)C([NH])C=O + [H],437.5
C-H,[CH2]COC(=O)C(N)C=O + [H],430.7
C-O,CC[O] + NC([C]=O)C=O,422.2
C-H,C[CH]OC(=O)C(N)C=O + [H],411.7
C-C,[CH3] + [CH2]OC(=O)C(N)C=O,381.6
C-H,CCOC(=O)C(N)[C]=O + [H],378.7
C-N,CCOC(=O)[CH]C=O + [NH2],325.7
C-H,CCOC(=O)[C](N)C=O + [H],287.1
C-C,CCO[C]=O + N[CH]C=O,280.5
C-C,CCOC(=O)[CH]N + [CH]=O,266.0

**O=Cc1ccc(-c2ccccc2)cn1**

bond,radicals formed,enthalpy of homolysis (kJ/mol)
C-C,O=Cc1cc[c]cn1 + [c]1ccccc1,498.3
C-H,O=Cc1[c]cc(-c2ccccc2)cn1 + [H],481.0
C-H,O=Cc1ccc(-c2cc[c]cc2)cn1 + [H],473.4
C-H,O=Cc1ccc(-c2c[c]ccc2)cn1 + [H],472.4
C-H,O=Cc1ccc(-c2[c]cccc2)cn1 + [H],471.3
C-H,O=Cc1c[c]c(-c2ccccc2)cn1 + [H],469.7
C-H,O=Cc1ccc(-c2ccccc2)[c]n1 + [H],449.0
C-C,[CH]=O + [c]1ccc(-c2ccccc2)cn1,396.2
C-H,O=[C]c1ccc(-c2ccccc2)cn1 + [H],390.7